## Conformers (computed, isolated molecules, atoms numbered as in the SMILES, hydrogens last, ±0.004 eV)

### C=C(C)CC(=O)/N=C\C(C)=O

conformer: shape | ΔE (eV)
1: C1-C2-C4-C5 -116°; C2-C4-C5-O6 14°; C4-C5-N7-C8 102°; N7-C8-C9-C10 164° | 0.000
2: C1-C2-C4-C5 -109°; C2-C4-C5-O6 -4°; C4-C5-N7-C8 -102°; N7-C8-C9-C10 -163° | 0.021
3: C1-C2-C4-C5 -90°; C2-C4-C5-O6 -126°; C4-C5-N7-C8 -107°; N7-C8-C9-C10 -169° | 0.038

### CC[P@](COC)c1coc(N(Cc2cc(CN)nnn2)NC#N)n1

1: C1-C2-P3-C4 -83°; C2-P3-C4-O5 170°; P3-C4-O5-C6 -73°; C2-P3-C7-C8 -10°; O9-C10-N11-C12 160° | 0.000
2: C1-C2-P3-C4 171°; C2-P3-C4-O5 72°; P3-C4-O5-C6 177°; C2-P3-C7-C8 -141°; O9-C10-N11-C12 -52° | 0.039
3: C1-C2-P3-C4 47°; C2-P3-C4-O5 67°; P3-C4-O5-C6 177°; C2-P3-C7-C8 125°; O9-C10-N11-C12 -32° | 0.059
4: C1-C2-P3-C4 173°; C2-P3-C4-O5 -46°; P3-C4-O5-C6 -177°; C2-P3-C7-C8 -148°; O9-C10-N11-C12 45°; hydrogen bond N21-H···N24 2.13 Å | 0.088
5: C1-C2-P3-C4 -74°; C2-P3-C4-O5 82°; P3-C4-O5-C6 77°; C2-P3-C7-C8 -133°; O9-C10-N11-C12 161° | 0.102

### CC(C)(C)c1cccc(NCF)c1

1: C1-C2-C5-C6 -5°; C8-C9-N10-C11 178°; C9-N10-C11-F12 70° | 0.000
2: C1-C2-C5-C6 180°; C8-C9-N10-C11 -3°; C9-N10-C11-F12 -69° | 0.005
3: C1-C2-C5-C6 179°; C8-C9-N10-C11 179°; C9-N10-C11-F12 -69° | 0.005
4: C1-C2-C5-C6 -117°; C8-C9-N10-C11 -3°; C9-N10-C11-F12 -69° | 0.010